## Electron affinities of radicals, computed (isolated molecules, 298.15 K, ±0.4 kcal/mol)

{"radical": "[C]#CC1OCOO1", "anion": "[C-]#CC1OCOO1", "electron_affinity_kcal_per_mol": 81.9}